## Vibrations of COC(=O)[C@@H]1N[C@H]1[S@](C)=O, C5H9NO3S, computed (gas phase, harmonic)

Frequencies (harmonic, cm-1): 46, 74, 88, 116, 148, 199, 220, 224, 248, 314, 332, 377, 416, 446, 688, 719, 726, 818, 887, 901, 929, 952, 977, 1030, 1043, 1094, 1119, 1158, 1186, 1195, 1219, 1258, 1280, 1327, 1348, 1442, 1459, 1473, 1487, 1498, 1507, 1785, 3044, 3071, 3145, 3152, 3156, 3162, 3189, 3201, 3480
Zero-point energy: 384.9 kJ/mol
Entropy at 298.15 K (vibrations below 60 cm^-1 counted as 60): 440.1 J/(mol K)
Rotational constants (GHz): 2.776, 0.550, 0.499